Computed enthalpies of homolysis of Nc1nc(Cl)c[nH]1 (isolated molecules, 298.15 K, machine-learned potential, ±1.8 kJ/mol)

bond,radicals formed,enthalpy of homolysis (kJ/mol)
N-H,NC1=NC(Cl)=C[N]1 + [H],326
N-H,[NH]c1nc(Cl)c[nH]1 + [H],349
C-Cl,Nc1n[c]c[nH]1 + [Cl],420
C-N,[NH2] + Clc1c[nH][c]n1,464
C-H,Nc1nc(Cl)[c][nH]1 + [H],494